Proton affinities (computed, isolated molecules, 298.15 K, from a machine-learned potential, ±0.5 kcal/mol):

FC1CCC(S)CC1:

{"ion_formed": "FC1CCC([SH2+])CC1", "atom": "S", "proton_affinity_kcal_per_mol": 192.9}

N#CC1CCC(C#N)CC1:

{"ion_formed": "N#CC1CCC(C#[NH+])CC1", "atom": "N", "proton_affinity_kcal_per_mol": 189.7}

N#CC1CCC(C(F)(F)F)CC1:

{"ion_formed": "[NH+]#CC1CCC(C(F)(F)F)CC1", "atom": "N", "proton_affinity_kcal_per_mol": 189.9}